Conformers (calculated, isolated molecules, atoms numbered as in the SMILES, hydrogens last, from a machine-learned potential, ±0.1 kcal/mol)

**S=C(Cl)CC1CCC1**

conformer: shape | relative energy (kcal/mol)
- 1: S1-C2-C4-C5 -93°; C2-C4-C5-C6 -177° | 0.00
- 2: S1-C2-C4-C5 -107°; C2-C4-C5-C6 72° | 0.13
- 3: S1-C2-C4-C5 88°; C2-C4-C5-C6 -62° | 1.06
- 4: S1-C2-C4-C5 95°; C2-C4-C5-C6 -47° | 2.20

**S=C(S)CCc1ccccc1**

- 1: S1-C2-S3-H12 0°; S1-C2-C4-C5 -71°; C2-C4-C5-C6 -61°; C4-C5-C6-C7 -78° | 0.00
- 2: S1-C2-S3-H12 2°; S1-C2-C4-C5 -89°; C2-C4-C5-C6 178°; C4-C5-C6-C7 -89° | 0.52
- 3: S1-C2-S3-H12 0°; S1-C2-C4-C5 109°; C2-C4-C5-C6 -59°; C4-C5-C6-C7 -76° | 0.74
- 4: S1-C2-S3-H12 -174°; S1-C2-C4-C5 87°; C2-C4-C5-C6 66°; C4-C5-C6-C7 76° | 0.87

**S=C(S)CS**

- 1: S1-C2-S3-H6 2°; S1-C2-C4-S5 -90°; C2-C4-S5-H9 61° | 0.00
- 2: S1-C2-S3-H6 173°; S1-C2-C4-S5 -132°; C2-C4-S5-H9 59° | 0.13
- 3: S1-C2-S3-H6 3°; S1-C2-C4-S5 -96°; C2-C4-S5-H9 -68° | 0.73
- 4: S1-C2-S3-H6 -178°; S1-C2-C4-S5 -99°; C2-C4-S5-H9 -67° | 1.96
- 5: S1-C2-S3-H6 176°; S1-C2-C4-S5 -128°; C2-C4-S5-H9 -169° | 2.04